Conformers, computed (isolated molecules, atoms numbered as in the SMILES, hydrogens last, ±0.004 eV)

**[N-]=[N+]=NC(=O)CC(=O)OCC=O**

{"conformer": "1", "shape": "N2-N3-C4-O5 0°; N3-C4-C6-C7 175°; C4-C6-C7-O8 101°; C6-C7-O9-C10 -179°; C7-O9-C10-C11 76°", "delta_e_ev": 0.000}
{"conformer": "2", "shape": "N2-N3-C4-O5 4°; N3-C4-C6-C7 87°; C4-C6-C7-O8 -9°; C6-C7-O9-C10 173°; C7-O9-C10-C11 -74°", "delta_e_ev": 0.009}
{"conformer": "3", "shape": "N2-N3-C4-O5 3°; N3-C4-C6-C7 69°; C4-C6-C7-O8 22°; C6-C7-O9-C10 -171°; C7-O9-C10-C11 74°", "delta_e_ev": 0.010}
{"conformer": "4", "shape": "N2-N3-C4-O5 8°; N3-C4-C6-C7 66°; C4-C6-C7-O8 -114°; C6-C7-O9-C10 -170°; C7-O9-C10-C11 77°", "delta_e_ev": 0.017}

17
[N-]=[N+]=NC(=O)CC(=O)OCC=O conformer 1, 0.000 eV
N -4.281 2.657 -1.238
N -3.518 2.253 -0.523
N -2.739 1.824 0.360
C -1.528 1.337 -0.200
O -1.280 1.327 -1.377
C -0.602 0.857 0.889
C 0.633 0.235 0.299
O 1.701 0.773 0.204
O 0.374 -1.013 -0.133
C 1.497 -1.680 -0.679
C 2.443 -2.160 0.394
O 2.254 -2.012 1.572
H -1.133 0.143 1.516
H -0.314 1.709 1.501
H 2.042 -1.033 -1.368
H 1.113 -2.540 -1.225
H 3.339 -2.679 0.010

17
[N-]=[N+]=NC(=O)CC(=O)OCC=O conformer 2, 0.009 eV
N -3.171 -3.612 1.082
N -2.222 -3.020 1.001
N -1.127 -2.434 0.833
C -1.035 -1.260 1.620
O -1.868 -0.903 2.413
C 0.237 -0.509 1.336
C 0.038 0.430 0.174
O -0.920 0.461 -0.547
O 1.098 1.253 0.055
C 1.067 2.070 -1.102
C 1.390 1.283 -2.348
O 1.640 0.107 -2.348
H 1.045 -1.191 1.075
H 0.521 0.063 2.216
H 1.824 2.840 -0.958
H 0.094 2.546 -1.225
H 1.388 1.877 -3.278

17
[N-]=[N+]=NC(=O)CC(=O)OCC=O conformer 3, 0.010 eV
N -1.590 -0.137 -4.711
N -1.406 -0.383 -3.632
N -1.140 -0.738 -2.461
C -1.756 0.108 -1.499
O -2.497 1.015 -1.769
C -1.370 -0.307 -0.106
C 0.085 -0.020 0.160
O 0.757 0.779 -0.431
O 0.535 -0.777 1.181
C 1.828 -0.424 1.638
C 1.801 0.860 2.432
O 0.803 1.499 2.630
H -1.958 0.267 0.607
H -1.564 -1.367 0.043
H 2.164 -1.237 2.279
H 2.526 -0.312 0.807
H 2.781 1.174 2.832

17
[N-]=[N+]=NC(=O)CC(=O)OCC=O conformer 4, 0.017 eV
N 1.291 1.778 3.348
N 1.357 1.583 2.246
N 1.515 1.294 1.039
C 0.518 1.876 0.219
O -0.302 2.671 0.594
C 0.625 1.344 -1.192
C 0.299 -0.129 -1.194
O 1.057 -1.020 -1.453
O -0.993 -0.315 -0.846
C -1.348 -1.663 -0.608
C -0.850 -2.131 0.738
O -0.234 -1.433 1.499
H 1.640 1.463 -1.561
H -0.084 1.887 -1.809
H -0.953 -2.322 -1.382
H -2.436 -1.708 -0.622
H -1.102 -3.176 0.984

**[N-]=[N+]=NCC(=O)OCC=O**

{"conformer": "1", "shape": "N2-N3-C4-C5 64°; N3-C4-C5-O6 -18°; C4-C5-O7-C8 170°; C5-O7-C8-C9 -73°; O7-C8-C9-O10 1°", "delta_e_ev": 0.000}
{"conformer": "2", "shape": "N2-N3-C4-C5 -75°; N3-C4-C5-O6 -150°; C4-C5-O7-C8 170°; C5-O7-C8-C9 -73°; O7-C8-C9-O10 1°", "delta_e_ev": 0.030}
{"conformer": "3", "shape": "N2-N3-C4-C5 68°; N3-C4-C5-O6 108°; C4-C5-O7-C8 168°; C5-O7-C8-C9 -74°; O7-C8-C9-O10 1°", "delta_e_ev": 0.072}

15
[N-]=[N+]=NCC(=O)OCC=O conformer 1, 0.000 eV
N 1.217 -2.057 -3.020
N 0.307 -2.058 -2.347
N -0.766 -2.143 -1.734
C -0.723 -1.632 -0.373
C -0.442 -0.149 -0.309
O 0.031 0.508 -1.193
O -0.776 0.336 0.904
C -0.336 1.662 1.138
C 1.155 1.712 1.372
O 1.865 0.743 1.344
H -1.689 -1.839 0.077
H 0.040 -2.128 0.234
H -0.854 2.010 2.029
H -0.585 2.315 0.301
H 1.555 2.720 1.578

15
[N-]=[N+]=NCC(=O)OCC=O conformer 2, 0.030 eV
N 3.233 0.672 -0.382
N 2.683 -0.045 0.300
N 2.191 -0.793 1.154
C 1.012 -1.533 0.710
C -0.258 -0.716 0.616
O -1.358 -1.162 0.791
O -0.004 0.560 0.269
C -1.156 1.316 -0.051
C -1.719 0.916 -1.394
O -1.245 0.052 -2.083
H 1.164 -1.990 -0.271
H 0.842 -2.324 1.432
H -0.844 2.358 -0.088
H -1.931 1.200 0.707
H -2.608 1.489 -1.709

15
[N-]=[N+]=NCC(=O)OCC=O conformer 3, 0.072 eV
N 1.423 -1.289 -2.263
N 0.683 -1.705 -1.514
N -0.196 -2.231 -0.820
C -0.100 -1.941 0.616
C -0.386 -0.484 0.896
O -1.372 -0.046 1.418
O 0.641 0.279 0.458
C 0.370 1.668 0.433
C -0.547 2.020 -0.714
O -0.986 1.206 -1.483
H -0.866 -2.537 1.098
H 0.882 -2.207 1.011
H 1.326 2.171 0.300
H -0.084 2.001 1.367
H -0.787 3.093 -0.802

**C#C/C=N/OC(=O)CB(O)O**

{"conformer": "1", "shape": "C3-N4-O5-C6 180°; N4-O5-C6-O7 179°; O5-C6-C8-B9 -179°; C6-C8-B9-O10 178°; C8-B9-O10-H16 180°; hydrogen bond O11-H···O7 1.90 Å", "delta_e_ev": 0.000}
{"conformer": "2", "shape": "C3-N4-O5-C6 -180°; N4-O5-C6-O7 179°; O5-C6-C8-B9 -178°; C6-C8-B9-O10 179°; C8-B9-O10-H16 0°; hydrogen bond O11-H···O7 1.90 Å", "delta_e_ev": 0.134}
{"conformer": "3", "shape": "C3-N4-O5-C6 179°; N4-O5-C6-O7 175°; O5-C6-C8-B9 61°; C6-C8-B9-O10 30°; C8-B9-O10-H16 180°", "delta_e_ev": 0.223}

17
C#C/C=N/OC(=O)CB(O)O conformer 1, 0.000 eV
C -1.757 -0.083 4.415
C -0.922 -0.356 3.589
C 0.099 -0.712 2.666
N -0.009 -0.334 1.447
O 1.110 -0.799 0.740
C 1.114 -0.467 -0.591
O 2.075 -0.846 -1.209
C -0.038 0.310 -1.144
B 0.046 0.618 -2.700
O -1.011 1.292 -3.231
O 1.083 0.257 -3.489
H -2.502 0.167 5.130
H 0.950 -1.295 3.002
H -0.128 1.241 -0.581
H -0.963 -0.217 -0.908
H -0.890 1.446 -4.170
H 1.743 -0.220 -2.967

17
C#C/C=N/OC(=O)CB(O)O conformer 2, 0.134 eV
C -1.953 3.057 2.938
C -1.013 2.583 2.349
C 0.142 2.080 1.691
N 0.019 1.091 0.886
O 1.287 0.785 0.369
C 1.300 -0.264 -0.516
O 2.377 -0.530 -0.980
C 0.012 -0.964 -0.820
B 0.126 -2.203 -1.821
O -0.990 -2.920 -2.139
O 1.282 -2.596 -2.388
H -2.791 3.463 3.448
H 1.109 2.537 1.875
H -0.688 -0.221 -1.211
H -0.440 -1.270 0.126
H -1.784 -2.603 -1.712
H 2.005 -2.025 -2.096

17
C#C/C=N/OC(=O)CB(O)O conformer 3, 0.223 eV
C 2.035 -3.243 0.632
C 1.983 -2.038 0.602
C 1.988 -0.616 0.603
N 1.001 0.010 0.077
O 1.207 1.382 0.203
C 0.190 2.144 -0.360
O 0.269 3.323 -0.201
C -0.870 1.404 -1.108
B -1.666 0.364 -0.226
O -1.815 0.638 1.102
O -2.221 -0.702 -0.868
H 2.068 -4.304 0.648
H 2.818 -0.079 1.049
H -1.540 2.162 -1.513
H -0.420 0.862 -1.938
H -2.308 -0.008 1.608
H -2.721 -1.299 -0.311

**C#C/C=N\OC(=O)CBr**

{"conformer": "1", "shape": "C3-N4-O5-C6 -178°; N4-O5-C6-O7 -2°; O5-C6-C8-Br9 -79°", "delta_e_ev": 0.000}
{"conformer": "2", "shape": "C3-N4-O5-C6 -175°; N4-O5-C6-O7 -174°; O5-C6-C8-Br9 75°", "delta_e_ev": 0.008}
{"conformer": "3", "shape": "C3-N4-O5-C6 180°; N4-O5-C6-O7 180°; O5-C6-C8-Br9 180°", "delta_e_ev": 0.030}

13
C#C/C=N\OC(=O)CBr conformer 1, 0.000 eV
C -0.459 -3.049 0.453
C 0.184 -2.348 -0.288
C 0.952 -1.567 -1.198
N 1.055 -0.289 -1.213
O 0.286 0.256 -0.173
C 0.324 1.623 -0.160
O 0.955 2.314 -0.896
C -0.562 2.112 0.954
Br -2.412 2.030 0.380
H -1.032 -3.655 1.111
H 1.520 -2.065 -1.971
H -0.479 1.488 1.836
H -0.335 3.148 1.165

13
C#C/C=N\OC(=O)CBr conformer 2, 0.008 eV
C -0.480 3.132 1.427
C 0.075 2.063 1.382
C 0.760 0.817 1.381
N 0.661 -0.108 0.498
O -0.227 0.279 -0.514
C -0.461 -0.702 -1.441
O -1.127 -0.421 -2.392
C 0.117 -2.069 -1.197
Br -0.929 -2.965 0.167
H -0.979 4.070 1.451
H 1.444 0.588 2.186
H 1.137 -2.040 -0.840
H 0.010 -2.643 -2.108

13
C#C/C=N\OC(=O)CBr conformer 3, 0.030 eV
C -1.016 2.722 -1.987
C -1.113 2.046 -0.994
C -1.271 1.284 0.196
N -0.594 0.248 0.530
O 0.354 -0.053 -0.455
C 1.122 -1.157 -0.157
O 1.950 -1.479 -0.947
C 0.814 -1.830 1.161
Br 1.956 -3.348 1.447
H -0.917 3.305 -2.870
H -2.026 1.573 0.914
H 0.958 -1.138 1.983
H -0.215 -2.172 1.180

**C#C/C=N/OC(=O)CC(=C)C**

{"conformer": "1", "shape": "C3-N4-O5-C6 180°; N4-O5-C6-O7 179°; O5-C6-C8-C9 178°; C6-C8-C9-C10 112°", "delta_e_ev": 0.000}
{"conformer": "2", "shape": "C3-N4-O5-C6 -180°; N4-O5-C6-O7 -1°; O5-C6-C8-C9 176°; C6-C8-C9-C10 113°", "delta_e_ev": 0.010}
{"conformer": "3", "shape": "C3-N4-O5-C6 177°; N4-O5-C6-O7 -3°; O5-C6-C8-C9 169°; C6-C8-C9-C10 117°", "delta_e_ev": 0.011}
{"conformer": "4", "shape": "C3-N4-O5-C6 -177°; N4-O5-C6-O7 0°; O5-C6-C8-C9 -88°; C6-C8-C9-C10 117°", "delta_e_ev": 0.012}
{"conformer": "5", "shape": "C3-N4-O5-C6 175°; N4-O5-C6-O7 176°; O5-C6-C8-C9 -82°; C6-C8-C9-C10 114°", "delta_e_ev": 0.014}

**C#C/C=N\OC(=O)CC(=C)C**

{"conformer": "1", "shape": "C3-N4-O5-C6 179°; N4-O5-C6-O7 1°; O5-C6-C8-C9 -177°; C6-C8-C9-C10 -114°", "delta_e_ev": 0.000}
{"conformer": "2", "shape": "C3-N4-O5-C6 179°; N4-O5-C6-O7 -2°; O5-C6-C8-C9 -96°; C6-C8-C9-C10 110°", "delta_e_ev": 0.001}
{"conformer": "3", "shape": "C3-N4-O5-C6 176°; N4-O5-C6-O7 0°; O5-C6-C8-C9 90°; C6-C8-C9-C10 -113°", "delta_e_ev": 0.002}
{"conformer": "4", "shape": "C3-N4-O5-C6 -175°; N4-O5-C6-O7 2°; O5-C6-C8-C9 -64°; C6-C8-C9-C10 125°", "delta_e_ev": 0.012}